Conformers, computed (gas phase, atoms numbered as in the SMILES, hydrogens last, ±0.1 kcal/mol)

N#CCC=N

| conformer | shape | energy above the lowest (kcal/mol) |
| --- | --- | --- |
| 1 | C2-C3-C4-N5 0° | 0.00 |
| 2 | C2-C3-C4-N5 131° | 1.72 |

9
N#CCC=N conformer 1, 0.00 kcal/mol
N 1.4021 -1.0135 1.7481
C 0.9162 -0.2221 1.0604
C 0.2632 0.7179 0.1569
C -0.7056 0.0324 -0.7862
N -0.9745 -1.2019 -0.8577
H -0.2695 1.4692 0.7414
H 1.0215 1.2465 -0.4223
H -1.2136 0.7104 -1.4683
H -0.4398 -1.7389 -0.1722

9
N#CCC=N conformer 2, 1.72 kcal/mol
N -1.5428 -1.3461 1.8241
C -0.8573 -1.0342 0.9476
C -0.0032 -0.6073 -0.1606
C -0.0346 0.8954 -0.3391
N 0.9726 1.6560 -0.4482
H -0.3685 -1.0858 -1.0710
H 1.0161 -0.9489 0.0137
H -1.0241 1.3436 -0.3925
H 1.8419 1.1271 -0.3741

CC(=O)Nc1cc2c(NC(=O)c3nnno3)nnnc2nn1

| conformer | shape | energy above the lowest (kcal/mol) |
| --- | --- | --- |
| 1 | C1-C2-N4-C5 -177°; C2-N4-C5-C6 -7°; C7-C8-N9-C10 -51°; C8-N9-C10-O11 9°; N9-C10-C12-N13 180° | 0.00 |
| 2 | C1-C2-N4-C5 178°; C2-N4-C5-C6 0°; C7-C8-N9-C10 179°; C8-N9-C10-O11 0°; N9-C10-C12-N13 0°; hydrogen bond N9-H···N13 2.22 Å | 0.29 |
| 3 | C1-C2-N4-C5 -177°; C2-N4-C5-C6 -4°; C7-C8-N9-C10 -164°; C8-N9-C10-O11 -157°; N9-C10-C12-N13 52° | 0.44 |
| 4 | C1-C2-N4-C5 2°; C2-N4-C5-C6 -19°; C7-C8-N9-C10 46°; C8-N9-C10-O11 -11°; N9-C10-C12-N13 -5° | 2.16 |
| 5 | C1-C2-N4-C5 0°; C2-N4-C5-C6 -180°; C7-C8-N9-C10 47°; C8-N9-C10-O11 -11°; N9-C10-C12-N13 -3° | 3.13 |

O=C(CCCl)/N=C/S

| conformer | shape | energy above the lowest (kcal/mol) |
| --- | --- | --- |
| 1 | O1-C2-C3-C4 137°; C2-C3-C4-Cl5 -60°; O1-C2-N6-C7 -42°; N6-C7-S8-H14 -2° | 0.00 |
| 2 | O1-C2-C3-C4 -24°; C2-C3-C4-Cl5 -71°; O1-C2-N6-C7 37°; N6-C7-S8-H14 2° | 0.09 |
| 3 | O1-C2-C3-C4 0°; C2-C3-C4-Cl5 179°; O1-C2-N6-C7 1°; N6-C7-S8-H14 0° | 0.21 |
| 4 | O1-C2-C3-C4 0°; C2-C3-C4-Cl5 179°; O1-C2-N6-C7 -1°; N6-C7-S8-H14 179° | 1.01 |
| 5 | O1-C2-C3-C4 -106°; C2-C3-C4-Cl5 -179°; O1-C2-N6-C7 -31°; N6-C7-S8-H14 -2° | 1.19 |

14
O=C(CCCl)/N=C/S conformer 1, 0.00 kcal/mol
O -1.1990 -0.2395 1.8631
C -0.3630 -0.2839 0.9946
C 0.0042 -1.5482 0.2577
C 0.1564 -1.3338 -1.2328
Cl -1.3741 -0.7354 -1.9400
N 0.4265 0.8330 0.6153
C -0.2083 1.9340 0.5367
S 0.5395 3.4529 0.1667
H -0.7507 -2.2990 0.4762
H 0.9646 -1.8909 0.6527
H 0.9121 -0.5862 -1.4499
H 0.3955 -2.2613 -1.7425
H -1.2849 2.0032 0.6955
H 1.7813 2.9550 0.1066

14
O=C(CCCl)/N=C/S conformer 2, 0.09 kcal/mol
O -1.5089 -0.5091 0.4420
C -0.3263 -0.3232 0.2847
C 0.3930 0.9097 0.7732
C -0.5348 2.0869 0.9463
Cl -1.0557 2.7102 -0.6461
N 0.5473 -1.2769 -0.2982
C 0.0364 -1.9546 -1.2490
S 0.8686 -3.2284 -2.0752
H 0.8386 0.6485 1.7379
H 1.2157 1.1437 0.0997
H -0.0425 2.9083 1.4555
H -1.4358 1.8009 1.4788
H -0.9750 -1.7787 -1.6177
H 1.9793 -3.1374 -1.3319

14
O=C(CCCl)/N=C/S conformer 3, 0.21 kcal/mol
O -1.5938 -0.0161 0.0212
C -0.3936 0.0774 -0.0914
C 0.5773 -0.6914 0.7585
C -0.1292 -1.5746 1.7596
Cl 1.0654 -2.4769 2.7322
N 0.2738 0.9188 -1.0384
C -0.5170 1.6052 -1.7712
S 0.0297 2.6958 -2.9908
H 1.2179 -1.2759 0.0960
H 1.2360 0.0237 1.2538
H -0.7635 -2.3055 1.2700
H -0.7327 -0.9941 2.4491
H -1.6020 1.5480 -1.6747
H 1.3317 2.4655 -2.7740

14
O=C(CCCl)/N=C/S conformer 4, 1.01 kcal/mol
O 1.0300 -0.5067 0.8673
C 0.1643 -0.1440 0.1049
C -0.5263 1.1853 0.2074
C -0.0110 2.0035 1.3677
Cl -0.8455 3.5810 1.4212
N -0.3263 -0.9167 -0.9955
C 0.2421 -2.0518 -1.1290
S -0.2463 -3.1034 -2.4128
H -0.3917 1.7099 -0.7398
H -1.5987 1.0030 0.2952
H 1.0509 2.2044 1.2768
H -0.1931 1.5114 2.3168
H 1.0317 -2.3975 -0.4621
H 0.6198 -4.0784 -2.1182

C=C[C@@H]1CC[C@@H](CCO)C[C@@H](F)C1

| conformer | shape | energy above the lowest (kcal/mol) |
| --- | --- | --- |
| 1 | C1-C2-C3-C4 -116°; C5-C6-C7-C8 -71°; C6-C7-C8-O9 -62°; C7-C8-O9-H27 -179° | 0.00 |
| 2 | C1-C2-C3-C4 -116°; C5-C6-C7-C8 -177°; C6-C7-C8-O9 55°; C7-C8-O9-H27 62° | 0.04 |
| 3 | C1-C2-C3-C4 119°; C5-C6-C7-C8 -71°; C6-C7-C8-O9 -62°; C7-C8-O9-H27 -179° | 0.46 |
| 4 | C1-C2-C3-C4 130°; C5-C6-C7-C8 -169°; C6-C7-C8-O9 58°; C7-C8-O9-H27 -180° | 0.49 |
| 5 | C1-C2-C3-C4 -115°; C5-C6-C7-C8 -70°; C6-C7-C8-O9 -65°; C7-C8-O9-H27 69° | 0.61 |